Heats of reaction, computed (isolated molecules, 298.15 K, from a machine-learned potential, ±0.03 eV):

| reaction | ΔH (eV) | ΔG (eV) | log10 K |
| --- | --- | --- | --- |
| Nc1ccc2cccnc2c1 + ClCl (chlorine) = Nc1ccc2cc(Cl)cnc2c1 + Cl (hydrogen chloride) | -1.246 | -1.229 | 20.8 |
| Nc1ccc2cccnc2c1 + O[N+](=O)[O-] (nitric acid) = Nc1ccc2ccc([N+](=O)[O-])nc2c1 + O (water) | -1.294 | -1.237 | 20.9 |
| Nc1ccc2cccnc2c1 + O[N+](=O)[O-] (nitric acid) = Nc1ccc2cccnc2c1[N+](=O)[O-] + O (water) | -1.137 | -1.070 | 18.1 |
| Nc1ccc2cccnc2c1 + ClCl (chlorine) = Nc1cc2ncccc2cc1Cl + Cl (hydrogen chloride) | -1.298 | -1.272 | 21.5 |
| CSC1CC(Cl)OC1=O + OO (hydrogen peroxide) = CS(=O)C1CC(Cl)OC1=O + O (water) | -2.240 | -2.170 | 36.7 |
| CSC1CC(Cl)OC1=O + ClCl (chlorine) = CSC1C(=O)OC(Cl)C1Cl + Cl (hydrogen chloride) | -1.122 | -1.090 | 18.4 |
| CSC1CC(Cl)OC1=O + O (water) = CSC1CC(O)OC1=O + Cl (hydrogen chloride) | -0.122 | -0.077 | 1.3 |
| CSC1CC(Cl)OC1=O + ClCl (chlorine) = O=C1OC(Cl)CC1SCCl + Cl (hydrogen chloride) | -1.183 | -1.142 | 19.3 |
| N#Cc1ccc(C=Cc2ccccc2)cc1 + O[N+](=O)[O-] (nitric acid) = N#Cc1ccc(C=Cc2ccc([N+](=O)[O-])cc2)cc1 + O (water) | -1.306 | -1.226 | 20.7 |
| N#Cc1ccc(C=Cc2ccccc2)cc1 + [H][H] (hydrogen) = N#Cc1ccc(CCc2ccccc2)cc1 | -1.073 | -0.671 | 11.3 |
| N#Cc1ccc(C=Cc2ccccc2)cc1 + C (methane) = C=Cc1ccccc1 (styrene) + Cc1ccc(C#N)cc1 | 0.323 | 0.191 | -3.2 |
| N#Cc1ccc(C=Cc2ccccc2)cc1 + Br (hydrogen bromide) = N#Cc1ccc(CC(Br)c2ccccc2)cc1 | -0.535 | -0.039 | 0.7 |